## Reaction energies, calculated (isolated molecules, 298.15 K, ±0.8 kcal/mol)

reaction: ΔH (kcal/mol)
C#Cc1ccc2ccc(CO)cc2n1 + hydrogen, [H][H] ⇌ C=Cc1ccc2ccc(CO)cc2n1: -43.9
C#Cc1ccc2ccc(CO)cc2n1 + nitric acid, O[N+](=O)[O-] ⇌ C#Cc1ccc2cc([N+](=O)[O-])c(CO)cc2n1 + water, O: -28.1
C#Cc1ccc2ccc(CO)cc2n1 + chlorine, ClCl ⇌ C#Cc1ccc2ccc(C(O)Cl)cc2n1 + hydrogen chloride, Cl: -32.7
C#Cc1ccc2ccc(CO)cc2n1 + methane, C ⇌ C#Cc1ccc2ccc(C)cc2n1 + methanol, CO: 4.6
C#Cc1ccc2ccc(CO)nc2c1 + methane, C ⇌ acetylene, C#C + Cc1ccc2ccc(CO)nc2c1: 7.2
C#Cc1ccc2ccc(CO)nc2c1 + hydrogen, [H][H] ⇌ C=Cc1ccc2ccc(CO)nc2c1: -41.7
C#Cc1ccc2ccc(CO)nc2c1 + chlorine, ClCl ⇌ C#Cc1ccc2ccc(C(O)Cl)nc2c1 + hydrogen chloride, Cl: -33.1
C#Cc1ccc2ccc(CO)nc2c1 + nitric acid, O[N+](=O)[O-] ⇌ C#Cc1ccc2ccc(CO)nc2c1[N+](=O)[O-] + water, O: -22.4